**Bond lengths and angles, calculated (gas phase, atoms numbered as in the SMILES, hydrogens last)**

COc1ccc([C@@H](N)CO)c(CCCc2cn[nH]c2)c1:

| bond | length (Å) |
| --- | --- |
| C1-O2 | 1.414 |
| O2-C3 | 1.362 |
| C3:C4 | 1.388 |
| C4:C5 | 1.396 |
| C5:C6 | 1.388 |
| C6-C7 | 1.524 |
| C7-N8 | 1.458 |
| C7-C9 | 1.529 |
| C9-O10 | 1.416 |
| C6:C11 | 1.411 |
| C11-C12 | 1.513 |
| C12-C13 | 1.531 |
| C13-C14 | 1.540 |
| C14-C15 | 1.496 |
| C15:C16 | 1.411 |
| C16:N17 | 1.330 |
| N17:N18 | 1.344 |
| N18:C19 | 1.353 |
| C11:C20 | 1.388 |
| C20:C3 | 1.395 |
| C19:C15 | 1.380 |

| angle | value (degrees) |
| --- | --- |
| C1-O2-C3 | 116.6 |
| O2-C3-C4 | 124.8 |
| O2-C3-C20 | 115.7 |
| C4-C3-C20 | 119.6 |
| C3-C4-C5 | 118.7 |
| C4-C5-C6 | 122.5 |
| C5-C6-C7 | 120.3 |
| C5-C6-C11 | 118.1 |
| C7-C6-C11 | 121.6 |
| C6-C7-N8 | 115.3 |
| C6-C7-C9 | 113.1 |
| N8-C7-C9 | 106.4 |
| C7-C9-O10 | 111.3 |
| C6-C11-C12 | 121.0 |

FCC[C@@H](Cl)CCl:

| bond | length (Å) |
| --- | --- |
| F1-C2 | 1.392 |
| C2-C3 | 1.507 |
| C3-C4 | 1.517 |
| C4-Cl5 | 1.792 |
| C4-C6 | 1.513 |
| C6-Cl7 | 1.780 |

| angle | value (degrees) |
| --- | --- |
| F1-C2-C3 | 109.3 |
| C2-C3-C4 | 113.0 |
| C3-C4-Cl5 | 110.3 |
| C3-C4-C6 | 113.6 |
| Cl5-C4-C6 | 110.0 |
| C4-C6-Cl7 | 113.0 |